Vibrations (computed, gas phase, harmonic):

O/N=C/c1cscc1[C@H](O)CO[C@@H]1C[C@H]2CCS[C@@]23CCNC[C@@H]13, C17H24N2O3S2

Frequencies (harmonic, cm-1): 30, 36, 71, 77, 89, 104, 110, 120, 146, 185, 191, 194, 206, 210, 222, 253, 274, 290, 310, 329, 349, 374, 387, 399, 406, 440, 449, 465, 480, 487, 514, 530, 546, 553, 597, 616, 654, 678, 689, 691, 699, 711, 750, 771, 803, 809, 814, 819, 822, 874, 880, 896, 903, 907, 916, 949, 965, 966, 974, 983, 999, 1029, 1036, 1042, 1069, 1077, 1089, 1112, 1120, 1127, 1147, 1159, 1164, 1171, 1176, 1189, 1200, 1207, 1216, 1221, 1234, 1264, 1274, 1283, 1292, 1298, 1308, 1316, 1322, 1324, 1338, 1354, 1354, 1370, 1378, 1395, 1410, 1416, 1422, 1426, 1430, 1457, 1479, 1486, 1491, 1492, 1496, 1501, 1508, 1510, 1513, 1514, 1572, 1681, 2939, 2945, 3040, 3042, 3044, 3056, 3061, 3065, 3067, 3077, 3080, 3089, 3091, 3096, 3106, 3108, 3123, 3134, 3143, 3239, 3240, 3531, 3546, 3599
Zero-point energy: 252.9 kcal/mol
Entropy at 298.15 K (vibrations below 60 cm^-1 counted as 60): 631.0 J/(mol K)
Rotational constants (GHz): 0.406, 0.128, 0.119

O/N=C/c1cscc1[C@H](O)CO[C@@H]1C[C@@H]2CCS[C@@]23CCNC[C@H]13, C17H24N2O3S2

Frequencies (harmonic, cm-1): 16, 29, 51, 62, 82, 100, 116, 129, 153, 158, 172, 186, 188, 211, 225, 241, 280, 305, 322, 338, 353, 362, 372, 383, 393, 395, 418, 454, 456, 458, 488, 502, 519, 543, 570, 576, 602, 645, 681, 697, 716, 720, 756, 762, 807, 816, 822, 842, 850, 878, 888, 896, 898, 920, 938, 942, 960, 966, 978, 984, 988, 1021, 1031, 1039, 1058, 1064, 1085, 1094, 1107, 1117, 1142, 1148, 1154, 1162, 1174, 1181, 1190, 1202, 1205, 1211, 1235, 1248, 1266, 1276, 1282, 1288, 1295, 1298, 1311, 1314, 1333, 1340, 1357, 1358, 1362, 1365, 1376, 1386, 1419, 1421, 1427, 1429, 1439, 1476, 1479, 1485, 1486, 1496, 1502, 1506, 1515, 1518, 1578, 1674, 2954, 2972, 2982, 3000, 3002, 3027, 3037, 3052, 3060, 3063, 3070, 3084, 3088, 3091, 3093, 3109, 3117, 3124, 3137, 3240, 3258, 3534, 3779, 3844
Zero-point energy: 251.9 kcal/mol
Entropy at 298.15 K (vibrations below 60 cm^-1 counted as 60): 639.1 J/(mol K)
Rotational constants (GHz): 0.280, 0.190, 0.166